# Computed tautomers (isolated molecules, 298.15 K, from a machine-learned potential, ±0.4 kcal/mol)

tautomer A: tautomer B | ΔH (A to B) (kcal/mol) | ΔG (A to B) (kcal/mol) | B at equilibrium (%)
- CSCOC[N+](=O)[O-]: CSCOC=[N+]([O-])O | 15.3 | 15.2 | <1
- COC(=O)C(C)OO: COC(O)=C(C)OO | 30.6 | 29.1 | <1
- CON1CC(C)CC1=O: CON1CC(C)C=C1O | 20.1 | 20.2 | <1
- COC=C[N+](=O)[O-]: COC=C=[N+]([O-])O | 41.9 | 41.1 | <1